Computed reaction energies (isolated molecules, 298.15 K, ±0.5 kcal/mol)

reaction: type | ΔH (kcal/mol) | Gibbs energy of reaction (kcal/mol)
- CCCCOOC + methane, C = butane, CCCC + COOC: exchange of groups with methane | 5.6 | 4.1
- CCCCOOC + methane, C = ethane, CC + CCCOOC: exchange of groups with methane | 2.7 | 1.9
- CCCCOOC + chlorine, ClCl = CCCCOOCCl + hydrogen chloride, Cl: chlorination of a saturated carbon | -32.1 | -31.0
- CCCCOOC + chlorine, ClCl = COOCCCCCl + hydrogen chloride, Cl: chlorination of a saturated carbon | -28.9 | -28.2